Acidities, calculated (isolated molecules, 298.15 K, machine-learned potential, ±2 kJ/mol):

**C#CC(N)C(=O)NCF**

ion formed: atom | deprotonation enthalpy (kJ/mol)
- C#CC(N)C(=O)[N-]CF: N | 1448
- C#C[C-](N)C(=O)NCF: C | 1465
- [C-]#CC(N)C(=O)NCF: C | 1509

**C#CC(N)C(=O)NCN**

- C#CC(N)C(=O)[N-]CN: N | 1465
- C#C[C-](N)C(=O)NCN: C | 1475
- [C-]#CC(N)C(=O)NCN: C | 1517
- C#CC([NH-])C(=O)NCN: N | 1551
- C#CC(N)C(=O)NC[NH-]: N | 1589

**C#CC(N)C(=O)NCNC(C)=O**

- C#CC(N)C(=O)[N-]CNC(C)=O: N | 1440
- C#CC(N)C(=O)NC[N-]C(C)=O: N | 1454
- C#C[C-](N)C(=O)NCNC(C)=O: C | 1463
- [C-]#CC(N)C(=O)NCNC(C)=O: C | 1514
- C#CC(N)C(=O)NCNC([CH2-])=O: C | 1527